Computed geometry (isolated molecules, Å, at the energy minimum)

COCCOC(=N)Cc1ccc([N+](=O)[O-])cc1, C11H14N2O4:

31
C11H14N2O4
C -2.1241 2.3609 -0.0035
O -0.8988 2.4959 0.6803
C -0.9305 1.8470 1.9323
C 0.4486 1.9062 2.5343
O 1.3765 1.1590 1.7383
C 1.3817 -0.1750 1.9107
N 0.7379 -0.7351 2.8497
C 2.1793 -0.8328 0.8130
C 1.3027 -1.0847 -0.3919
C 0.6576 -0.0239 -1.0356
C -0.1710 -0.2600 -2.1222
C -0.3432 -1.5653 -2.5591
N -1.2233 -1.8198 -3.7055
O -1.3427 -2.9759 -4.0837
O -1.7858 -0.8598 -4.2120
C 0.2845 -2.6370 -1.9478
C 1.1075 -2.3840 -0.8574
H -2.0317 2.8979 -0.9432
H -2.9496 2.7880 0.5739
H -2.3464 1.3087 -0.2078
H -1.2441 0.8043 1.8188
H -1.6398 2.3445 2.6052
H 0.8230 2.9261 2.5148
H 0.4375 1.5204 3.5509
H 0.8682 -1.7401 2.8108
H 2.5879 -1.7735 1.1766
H 3.0066 -0.1763 0.5442
H 0.7849 0.9855 -0.6702
H -0.6799 0.5444 -2.6295
H 0.1236 -3.6360 -2.3203
H 1.6029 -3.2092 -0.3641

Rotational constants (GHz): 0.742, 0.280, 0.219

COCOC(=N)CC1CC1, C7H13NO2:

23
C7H13NO2
C 0.7857 0.4162 -2.7836
O 0.5342 -0.9679 -2.5982
C -0.7481 -1.2234 -2.1374
O -1.0103 -0.6671 -0.8652
C -0.3540 -1.2164 0.2072
N 0.5326 -2.1190 0.1944
C -0.8035 -0.5553 1.4729
C -0.4183 0.9045 1.4950
C 1.0093 1.2585 1.7954
C -0.0695 1.5431 2.8066
H 1.7701 0.4966 -3.2319
H 0.7711 0.9484 -1.8325
H 0.0417 0.8544 -3.4539
H -0.8574 -2.3069 -2.1051
H -1.5018 -0.7753 -2.7870
H 0.7879 -2.4044 -0.7465
H -1.8854 -0.6592 1.5717
H -0.3264 -1.0801 2.2979
H -0.9294 1.5268 0.7740
H 1.4497 2.0972 1.2784
H 1.6837 0.4386 1.9951
H -0.1060 0.9194 3.6877
H -0.3560 2.5712 2.9650

Rotational constants (GHz): 2.288, 0.771, 0.679

COCOC(=N)CC=O, C5H9NO3:

18
C5H9NO3
C -0.2488 3.0582 0.7319
O -0.8676 2.0745 1.5427
C -0.2220 0.8620 1.4945
O -0.4598 0.2847 0.2008
C 0.1130 -0.9198 -0.0000
N 0.8108 -1.4794 0.8945
C -0.2429 -1.3962 -1.3829
C 0.3036 -2.7175 -1.8460
O 1.0298 -3.4506 -1.2204
H 0.8017 3.1766 1.0093
H -0.7764 3.9898 0.9081
H -0.3149 2.7957 -0.3236
H -0.6452 0.2154 2.2574
H 0.8577 0.9570 1.6333
H 1.1510 -2.3710 0.5496
H 0.0623 -0.6406 -2.1123
H -1.3319 -1.4408 -1.4738
H -0.0205 -2.9980 -2.8631

Rotational constants (GHz): 5.202, 0.686, 0.634

COCOC(=N)CN, C4H10N2O2:

18
C4H10N2O2
C -3.0549 -0.1529 0.7565
O -2.0621 0.0905 1.7379
C -0.9467 0.7131 1.2297
O -0.2575 -0.2222 0.3875
C 0.8885 0.2348 -0.1472
N 1.3322 1.3954 0.0957
C 1.5099 -0.8160 -1.0359
N 2.8576 -0.4301 -1.4221
H -3.3277 0.7755 0.2477
H -3.9210 -0.5471 1.2779
H -2.7097 -0.8783 0.0206
H -0.3022 0.9914 2.0579
H -1.1957 1.5928 0.6301
H 2.1964 1.5109 -0.4295
H 1.4391 -1.7751 -0.5169
H 0.8924 -0.8957 -1.9308
H 3.1409 -0.9144 -2.2603
H 3.5201 -0.6727 -0.6988

Rotational constants (GHz): 5.720, 0.923, 0.836